**Conformers (calculated, isolated molecules, atoms numbered as in the SMILES, hydrogens last, ±0.1 kcal/mol)**

**COC(=O)/C=C(\O)CCl**

| conformer | shape | energy above the lowest (kcal/mol) |
| --- | --- | --- |
| 1 | C1-O2-C3-O4 0°; O2-C3-C5-C6 180°; C5-C6-O7-H14 0°; C5-C6-C8-Cl9 0°; hydrogen bond O7-H···O4 1.71 Å | 0.00 |
| 2 | C1-O2-C3-O4 0°; O2-C3-C5-C6 -180°; C5-C6-O7-H14 -1°; C5-C6-C8-Cl9 108°; hydrogen bond O7-H···O4 1.73 Å | 0.58 |
| 3 | C1-O2-C3-O4 0°; O2-C3-C5-C6 1°; C5-C6-O7-H14 0°; C5-C6-C8-Cl9 0° | 4.72 |
| 4 | C1-O2-C3-O4 180°; O2-C3-C5-C6 180°; C5-C6-O7-H14 0°; C5-C6-C8-Cl9 -2°; hydrogen bond O7-H···O4 1.64 Å | 5.88 |

**COC(=O)/C=C(/O)CNC(C)=O**

| conformer | shape | energy above the lowest (kcal/mol) |
| --- | --- | --- |
| 1 | C1-O2-C3-O4 0°; O2-C3-C5-C6 -175°; C5-C6-O7-H17 171°; C5-C6-C8-N9 -111°; C6-C8-N9-C10 -76°; hydrogen bond O7-H···O12 1.77 Å | 0.00 |
| 2 | C1-O2-C3-O4 0°; O2-C3-C5-C6 176°; C5-C6-O7-H17 -173°; C5-C6-C8-N9 113°; C6-C8-N9-C10 77°; hydrogen bond O7-H···O12 1.77 Å | 0.00 |
| 3 | C1-O2-C3-O4 174°; O2-C3-C5-C6 163°; C5-C6-O7-H17 -162°; C5-C6-C8-N9 97°; C6-C8-N9-C10 72°; hydrogen bond O7-H···O12 1.84 Å | 6.64 |
| 4 | C1-O2-C3-O4 0°; O2-C3-C5-C6 180°; C5-C6-O7-H17 180°; C5-C6-C8-N9 -175°; C6-C8-N9-C10 97° | 7.10 |

**COC(=O)/C=C(\O)CNC(C)=O**

| conformer | shape | energy above the lowest (kcal/mol) |
| --- | --- | --- |
| 1 | C1-O2-C3-O4 1°; O2-C3-C5-C6 180°; C5-C6-O7-H17 0°; C5-C6-C8-N9 118°; C6-C8-N9-C10 -97°; hydrogen bond O7-H···O4 1.73 Å | 0.00 |
| 2 | C1-O2-C3-O4 0°; O2-C3-C5-C6 -180°; C5-C6-O7-H17 -1°; C5-C6-C8-N9 112°; C6-C8-N9-C10 -91°; hydrogen bond O7-H···O4 1.72 Å | 0.01 |
| 3 | C1-O2-C3-O4 0°; O2-C3-C5-C6 -179°; C5-C6-O7-H17 1°; C5-C6-C8-N9 10°; C6-C8-N9-C10 -100°; hydrogen bond O7-H···O4 1.72 Å | 0.16 |
| 4 | C1-O2-C3-O4 0°; O2-C3-C5-C6 -179°; C5-C6-O7-H17 0°; C5-C6-C8-N9 1°; C6-C8-N9-C10 81°; hydrogen bond O7-H···O4 1.71 Å | 1.76 |
| 5 | C1-O2-C3-O4 0°; O2-C3-C5-C6 -180°; C5-C6-O7-H17 0°; C5-C6-C8-N9 129°; C6-C8-N9-C10 -162°; hydrogen bond O7-H···O4 1.71 Å | 3.92 |

**COC(=O)/C=C(/O)COC(C)=O**

| conformer | shape | energy above the lowest (kcal/mol) |
| --- | --- | --- |
| 1 | C1-O2-C3-O4 0°; O2-C3-C5-C6 -178°; C5-C6-O7-H17 -178°; C5-C6-C8-O9 113°; C6-C8-O9-C10 82°; hydrogen bond O7-H···O12 1.81 Å | 0.00 |
| 2 | C1-O2-C3-O4 0°; O2-C3-C5-C6 -178°; C5-C6-O7-H17 -179°; C5-C6-C8-O9 113°; C6-C8-O9-C10 82°; hydrogen bond O7-H···O12 1.82 Å | 0.04 |
| 3 | C1-O2-C3-O4 0°; O2-C3-C5-C6 180°; C5-C6-O7-H17 180°; C5-C6-C8-O9 -180°; C6-C8-O9-C10 180° | 2.38 |
| 4 | C1-O2-C3-O4 0°; O2-C3-C5-C6 -4°; C5-C6-O7-H17 -179°; C5-C6-C8-O9 113°; C6-C8-O9-C10 83°; hydrogen bond O7-H···O12 1.83 Å | 2.76 |
| 5 | C1-O2-C3-O4 0°; O2-C3-C5-C6 -173°; C5-C6-O7-H17 -179°; C5-C6-C8-O9 164°; C6-C8-O9-C10 -91° | 3.06 |

**COC(=O)/C=C(\O)Cc1ccc(C#N)cc1**

| conformer | shape | energy above the lowest (kcal/mol) |
| --- | --- | --- |
| 1 | C1-O2-C3-O4 0°; O2-C3-C5-C6 180°; C5-C6-O7-H21 0°; C5-C6-C8-C9 -1°; C6-C8-C9-C10 91°; hydrogen bond O7-H···O4 1.72 Å | 0.00 |
| 2 | C1-O2-C3-O4 0°; O2-C3-C5-C6 180°; C5-C6-O7-H21 -1°; C5-C6-C8-C9 111°; C6-C8-C9-C10 -98°; hydrogen bond O7-H···O4 1.71 Å | 0.28 |
| 3 | C1-O2-C3-O4 0°; O2-C3-C5-C6 179°; C5-C6-O7-H21 -1°; C5-C6-C8-C9 111°; C6-C8-C9-C10 89°; hydrogen bond O7-H···O4 1.72 Å | 0.30 |
| 4 | C1-O2-C3-O4 0°; O2-C3-C5-C6 179°; C5-C6-O7-H21 0°; C5-C6-C8-C9 106°; C6-C8-C9-C10 78°; hydrogen bond O7-H···O4 1.72 Å | 0.32 |

**COC(=O)/C=C(/O)Cc1ccc(F)cc1**

| conformer | shape | energy above the lowest (kcal/mol) |
| --- | --- | --- |
| 1 | C1-O2-C3-O4 1°; O2-C3-C5-C6 -176°; C5-C6-O7-H20 3°; C5-C6-C8-C9 -99°; C6-C8-C9-C10 -84° | 0.00 |
| 2 | C1-O2-C3-O4 0°; O2-C3-C5-C6 -178°; C5-C6-O7-H20 3°; C5-C6-C8-C9 -96°; C6-C8-C9-C10 101° | 0.04 |
| 3 | C1-O2-C3-O4 0°; O2-C3-C5-C6 -178°; C5-C6-O7-H20 168°; C5-C6-C8-C9 -132°; C6-C8-C9-C10 70° | 0.82 |